**Effects of one substituent (calculated, isolated molecules, 298.15 K, ±0.5 kcal/mol)**

**Bond dissociation enthalpy**

substituent,molecule,product,bond dissociation enthalpy (kcal/mol)
tert-butyl,CC(C)(C)CC(=O)C(=O)CCN,CC(C)(C)C[C]=O + NCC[C]=O,72.9
fluoro,NCCC(=O)C(=O)CF,NCC[C]=O + O=[C]CF,73.6
isopropenyl,C=C(C)CC(=O)C(=O)CCN,C=C(C)C[C]=O + NCC[C]=O,73.6
H,CC(=O)C(=O)CCN,C[C]=O + NCC[C]=O,73.8
benzyl,NCCC(=O)C(=O)CCc1ccccc1,NCC[C]=O + O=[C]CCc1ccccc1,74.2
4-aminophenyl,NCCC(=O)C(=O)Cc1ccc(N)cc1,NCC[C]=O + Nc1ccc(C[C]=O)cc1,75.1
dihydroxyboryl,NCCC(=O)C(=O)CB(O)O,NCC[C]=O + O=[C]CB(O)O,77.9

**Deprotonation enthalpy**

substituent,molecule,product,deprotonation enthalpy (kcal/mol)
cyano,N#CCNCCc1ccccc1,N#CC[N-]CCc1ccccc1,371.3
carbamoyl,NC(=O)CNCCc1ccccc1,NC(=O)C[N-]CCc1ccccc1,373.2
formyl,O=CCNCCc1ccccc1,O=CC[N-]CCc1ccccc1,373.3
trifluoromethyl,FC(F)(F)CNCCc1ccccc1,FC(F)(F)C[N-]CCc1ccccc1,373.4
acetamido,CC(=O)NCNCCc1ccccc1,CC(=O)NC[N-]CCc1ccccc1,374.6
acetyl,CC(=O)CNCCc1ccccc1,CC(=O)C[N-]CCc1ccccc1,374.9
hydroxymethyl,OCCNCCc1ccccc1,OCC[N-]CCc1ccccc1,375.2
hydroxy,OCNCCc1ccccc1,OC[N-]CCc1ccccc1,376.2
methoxy,COCNCCc1ccccc1,COC[N-]CCc1ccccc1,377.0
phenyl,c1ccc(CCNCc2ccccc2)cc1,c1ccc(CC[N-]Cc2ccccc2)cc1,378.4
methoxycarbonyl,COC(=O)CNCCc1ccccc1,COC(=O)C[N-]CCc1ccccc1,378.8
ethynyl,C#CCNCCc1ccccc1,C#CC[N-]CCc1ccccc1,380.6
aminomethyl,NCCNCCc1ccccc1,NCC[N-]CCc1ccccc1,380.7
dimethylamino,CN(C)CNCCc1ccccc1,CN(C)C[N-]CCc1ccccc1,380.9
amino,NCNCCc1ccccc1,NC[N-]CCc1ccccc1,381.2
benzyl,c1ccc(CCNCCc2ccccc2)cc1,c1ccc(CC[N-]CCc2ccccc2)cc1,381.4
tert-butyl,CC(C)(C)CNCCc1ccccc1,CC(C)(C)C[N-]CCc1ccccc1,381.7
vinyl,C=CCNCCc1ccccc1,C=CC[N-]CCc1ccccc1,382.6
isopropyl,CC(C)CNCCc1ccccc1,CC(C)C[N-]CCc1ccccc1,383.1
ethyl,CCCNCCc1ccccc1,CCC[N-]CCc1ccccc1,383.6
methyl,CCNCCc1ccccc1,CC[N-]CCc1ccccc1,384.1
cyclopropyl,c1ccc(CCNCC2CC2)cc1,c1ccc(CC[N-]CC2CC2)cc1,384.4
H,CNCCc1ccccc1,C[N-]CCc1ccccc1,386.9

substituent,molecule,product,deprotonation enthalpy (kcal/mol)
nitro,CC(C[N+](=O)[O-])C[N+](=O)[O-],CC([CH-][N+](=O)[O-])C[N+](=O)[O-],341.6
formyl,CC(CC=O)C[N+](=O)[O-],CC([CH-]C=O)C[N+](=O)[O-],349.6
acetyl,CC(=O)CC(C)C[N+](=O)[O-],CC(=O)[CH-]C(C)C[N+](=O)[O-],352.9
carboxy,CC(CC(=O)O)C[N+](=O)[O-],CC([CH-]C(=O)O)C[N+](=O)[O-],354.6
methylsulfonyl,CC(C[N+](=O)[O-])CS(C)(=O)=O,CC([CH-]S(C)(=O)=O)C[N+](=O)[O-],354.6
cyano,CC(CC#N)C[N+](=O)[O-],CC([CH-]C#N)C[N+](=O)[O-],359.3
methoxycarbonyl,COC(=O)CC(C)C[N+](=O)[O-],COC(=O)[CH-]C(C)C[N+](=O)[O-],361.0
carbamoyl,CC(CC(N)=O)C[N+](=O)[O-],CC([CH-]C(N)=O)C[N+](=O)[O-],361.0